## Vibrations of CS[C@H]1CC[C@H](SC)[C@H](SC)C1, C9H18S3, calculated (gas phase, harmonic)

Vibrational wavenumbers, cm⁻¹: 47, 50, 69, 96, 106, 138, 156, 169, 192, 199, 227, 235, 245, 275, 304, 338, 354, 435, 470, 501, 562, 688, 739, 743, 744, 772, 818, 871, 891, 908, 956, 969, 973, 974, 979, 982, 1001, 1017, 1047, 1078, 1096, 1130, 1189, 1200, 1233, 1241, 1270, 1300, 1317, 1337, 1341, 1353, 1357, 1359, 1385, 1389, 1395, 1475, 1475, 1476, 1483, 1491, 1493, 1495, 1498, 1506, 3010, 3020, 3024, 3034, 3036, 3039, 3039, 3044, 3044, 3087, 3094, 3097, 3119, 3124, 3124, 3141, 3142, 3142
Zero-point energy: 675.7 kJ/mol
Entropy at 298.15 K (vibrations below 60 cm^-1 counted as 60): 517.4 J/(mol K)
Rotational constants (GHz): 1.047, 0.387, 0.314